**Conformers (calculated, isolated molecules, atoms numbered as in the SMILES, hydrogens last, ±0.4 kJ/mol)**

**CS(=O)(=O)[C@H]1CCC[C@H]([C@@H](Oc2ccsc2)C(=O)O)C1**

conformer: shape | energy above the lowest (kJ/mol)
- 1: C1-S2-C5-C6 173°; C8-C9-C10-O11 178°; C9-C10-O11-C12 -169°; C10-O11-C12-C13 -178°; C9-C10-C17-O18 -81°; S2 on C5 axial; C10 on C9 equatorial | 0.00
- 2: C1-S2-C5-C6 66°; C8-C9-C10-O11 -64°; C9-C10-O11-C12 -167°; C10-O11-C12-C13 -177°; C9-C10-C17-O18 78°; S2 on C5 equatorial; C10 on C9 axial | 1.79
- 3: C1-S2-C5-C6 69°; C8-C9-C10-O11 69°; C9-C10-O11-C12 -168°; C10-O11-C12-C13 -3°; C9-C10-C17-O18 103°; S2 on C5 equatorial; C10 on C9 axial | 5.61
- 4: C1-S2-C5-C6 164°; C8-C9-C10-O11 56°; C9-C10-O11-C12 -172°; C10-O11-C12-C13 3°; C9-C10-C17-O18 93°; S2 on C5 axial; C10 on C9 equatorial | 7.08
- 5: C1-S2-C5-C6 68°; C8-C9-C10-O11 -61°; C9-C10-O11-C12 -150°; C10-O11-C12-C13 -24°; C9-C10-C17-O18 72°; S2 on C5 axial; C10 on C9 equatorial | 8.24

**CS(=O)(=O)[C@H]1CCC[C@@H]([C@H](Oc2ccsc2)C(=O)O)C1**

- 1: C1-S2-C5-C6 176°; C8-C9-C10-O11 -173°; C9-C10-O11-C12 169°; C10-O11-C12-C13 178°; C9-C10-C17-O18 -88°; S2 on C5 equatorial; C10 on C9 equatorial | 0.00
- 2: C1-S2-C5-C6 176°; C8-C9-C10-O11 60°; C9-C10-O11-C12 165°; C10-O11-C12-C13 -178°; C9-C10-C17-O18 102°; S2 on C5 equatorial; C10 on C9 equatorial | 1.84
- 3: C1-S2-C5-C6 -63°; C8-C9-C10-O11 -60°; C9-C10-O11-C12 171°; C10-O11-C12-C13 178°; C9-C10-C17-O18 76°; S2 on C5 equatorial; C10 on C9 equatorial | 3.41
- 4: C1-S2-C5-C6 176°; C8-C9-C10-O11 -57°; C9-C10-O11-C12 171°; C10-O11-C12-C13 -2°; C9-C10-C17-O18 -97°; S2 on C5 equatorial; C10 on C9 equatorial | 7.16
- 5: C1-S2-C5-C6 175°; C8-C9-C10-O11 60°; C9-C10-O11-C12 166°; C10-O11-C12-C13 4°; C9-C10-C17-O18 106°; S2 on C5 equatorial; C10 on C9 equatorial | 8.49

**CS(=O)(=O)[C@H]1CCC[C@H](/C=N/c2cncs2)C1**

- 1: C1-S2-C5-C6 64°; C8-C9-C10-N11 6°; C10-N11-C12-C13 180°; S2 on C5 equatorial; C10 on C9 axial | 0.00
- 2: C1-S2-C5-C6 171°; C8-C9-C10-N11 -130°; C10-N11-C12-C13 43°; S2 on C5 equatorial; C10 on C9 axial | 2.41
- 3: C1-S2-C5-C6 65°; C8-C9-C10-N11 -121°; C10-N11-C12-C13 -42°; S2 on C5 equatorial; C10 on C9 axial | 6.19
- 4: C1-S2-C5-C6 164°; C8-C9-C10-N11 -124°; C10-N11-C12-C13 -44°; S2 on C5 axial; C10 on C9 equatorial | 7.62
- 5: C1-S2-C5-C6 -62°; C8-C9-C10-N11 3°; C10-N11-C12-C13 42°; S2 on C5 equatorial; C10 on C9 axial | 9.89